# Calculated bonds broken and formed (gas phase, 298.15 K, bond dissociation enthalpies in kcal/mol, ±0.5 kcal/mol)

O=C(O)CNCS + C -> CC(=O)O + CNCS; broken C-C in O=C(O)CNCS 84.9, C-H in C 104.7; formed C-C in CC(=O)O 93.8, C-H in CNCS 92.8; ΔH 189.6 - 186.6 = 3.0 kcal/mol

O=CCNCC(F)(F)F + S -> O=CCNCS + FC(F)F; broken C-C in O=CCNCC(F)(F)F 91.7, S-H in S 90.9; formed C-S in O=CCNCS 68.3, C-H in FC(F)F 106.6; ΔH 182.6 - 174.9 = 7.7 kcal/mol